# Geometry and vibrations, computed (isolated molecules, Å, at the energy minimum)

## CCO[C@]12CCC[C@]1(F)CCC2, C10H17FO

29
C10H17FO
C 3.23 0.41 -0.05
H 1.78 0.76 -1.61
C -0.77 1.45 -0.87
C -0.74 -2.33 -0.19
F -2.64 -0.18 0.24
C -1.32 -0.19 0.75
H -1.69 1.44 -1.45
H 3.41 -0.30 0.75
H -1.87 2.81 0.44
H -2.02 1.22 2.21
C 1.97 0.04 -0.81
H -0.14 2.80 0.73
C -1.16 1.06 1.57
H 0.19 -2.88 -0.12
H -0.17 -1.64 1.82
H -1.52 -3.05 -0.43
C -0.66 -1.22 -1.27
H -0.00 1.93 -1.47
H 3.12 1.40 0.39
H 2.09 -0.95 -1.27
O 0.90 0.02 0.12
H -1.61 -1.13 -1.80
C -0.41 0.03 -0.46
H 4.09 0.42 -0.72
C -1.04 -1.62 1.17
H 0.11 -1.42 -2.01
C -0.99 2.17 0.49
H -1.88 -2.04 1.70
H -0.27 0.98 2.19

Frequencies (harmonic, cm-1): 47, 74, 97, 130, 143, 212, 255, 288, 311, 352, 358, 371, 383, 479, 543, 573, 660, 736, 742, 769, 800, 824, 836, 858, 875, 907, 909, 962, 985, 1010, 1022, 1033, 1056, 1109, 1111, 1140, 1157, 1165, 1190, 1201, 1221, 1234, 1256, 1259, 1266, 1299, 1301, 1312, 1319, 1337, 1351, 1360, 1384, 1402, 1430, 1475, 1478, 1485, 1492, 1493, 1508, 1510, 1512, 1535, 3004, 3041, 3047, 3068, 3070, 3078, 3084, 3085, 3088, 3109, 3110, 3127, 3128, 3132, 3132, 3140, 3144
Zero-point energy: 162.2 kcal/mol
Entropy at 298.15 K (vibrations below 60 cm^-1 counted as 60): 443.0 J/(mol K)
Rotational constants (GHz): 1.325, 0.877, 0.688

## C=CCCCC[N+](=O)[O-], C6H11NO2

20
C6H11NO2
C -0.16 -1.69 -0.02
N -1.58 -1.94 0.35
C 0.95 1.67 -0.74
O -2.45 -1.45 -0.35
H 1.68 2.18 -0.12
H 0.54 -1.30 1.96
H 1.51 -0.60 0.67
H 0.57 0.84 -2.64
H -1.23 0.38 1.60
O -1.78 -2.60 1.36
H 2.24 1.58 -2.40
C 0.49 -0.77 1.01
H 0.31 1.14 1.93
H -0.87 2.32 0.15
C -0.24 0.56 1.19
C -0.37 1.38 -0.10
H 0.32 -2.66 -0.04
H -0.18 -1.26 -1.01
H -1.02 0.86 -0.81
C 1.27 1.34 -1.99

Frequencies (harmonic, cm-1): 35, 46, 84, 97, 161, 218, 286, 370, 428, 471, 486, 630, 648, 712, 780, 836, 892, 920, 938, 946, 993, 1010, 1025, 1087, 1122, 1145, 1202, 1234, 1262, 1315, 1326, 1357, 1363, 1394, 1402, 1420, 1461, 1481, 1487, 1500, 1508, 1610, 1693, 3035, 3041, 3057, 3077, 3089, 3105, 3111, 3133, 3142, 3179, 3234
Zero-point energy: 106.6 kcal/mol
Entropy at 298.15 K (vibrations below 60 cm^-1 counted as 60): 410.8 J/(mol K)
Rotational constants (GHz): 3.031, 0.898, 0.857